Calculated bond lengths and angles of C#Cc1ncn(CO)c1C(=O)O (isolated molecules, atoms numbered as in the SMILES, hydrogens last)

bond	length (Å)
C1#C2	1.208
C2-C3	1.421
C3:N4	1.368
N4:C5	1.317
C5:N6	1.352
N6-C7	1.465
C7-O8	1.383
N6:C9	1.376
C9-C10	1.466
C10=O11	1.211
C10-O12	1.334
C9:C3	1.386
C1-H13	1.062
C5-H14	1.077
C7-H15	1.087
C7-H16	1.088
O8-H17	0.966
O12-H18	0.970

angle	value (degrees)
C1-C2-C3	176.2
C2-C3-N4	123.0
C2-C3-C9	126.3
N4-C3-C9	110.7
C3-N4-C5	104.4
N4-C5-N6	113.3
C5-N6-C7	125.8
C5-N6-C9	106.5
C7-N6-C9	127.7
N6-C7-O8	112.7
N6-C9-C10	122.9
N6-C9-C3	105.1
C10-C9-C3	132.0
C9-C10-O11	122.9